Heats of reaction, calculated (isolated molecules, 298.15 K, ±0.8 kcal/mol)

| reaction | heat of reaction (kcal/mol) | ΔG (kcal/mol) |
| --- | --- | --- |
| O=Cc1nonc1Oc1nnno1 + CN ⇌ CN=Cc1nonc1Oc1nnno1 + O | -10.7 | -9.1 |
| O=Cc1nonc1Oc1nnno1 + [H][H] ⇌ OCc1nonc1Oc1nnno1 | -20.9 | -12.1 |
| CC(C)CNC(=O)OCCc1ccccc1 + C ⇌ CCC + CCNC(=O)OCCc1ccccc1 | 4.8 | 2.6 |
| CC(C)CNC(=O)OCCc1ccccc1 + O ⇌ CC(C)CNC(=O)O + OCCc1ccccc1 | 3.3 | 0.9 |
| CC(=O)C1CCN(Cl)C(=O)C1 + C#N ⇌ CC(O)(C#N)C1CCN(Cl)C(=O)C1 | -11.2 | 0.8 |
| CC(=O)C1CCN(Cl)C(=O)C1 + CO ⇌ COC(C)(O)C1CCN(Cl)C(=O)C1 | -9.3 | 4.7 |